# Calculated geometry (gas phase, Å, at the energy minimum)

24
C9H10ClFNPS
H -1.3178 -4.5400 -0.4080
Cl -0.4557 3.9807 -0.6679
H -2.6884 -3.4737 -0.7273
C 0.5147 1.1843 0.6550
C -1.0577 -2.5516 0.2247
H -1.3109 2.5477 -2.3266
H 2.3892 0.9066 -1.7165
H 1.8616 2.5917 -1.4851
S -0.9137 0.9254 1.7813
N 0.2581 -1.6057 4.3010
H 1.4356 1.7082 -2.9659
C 1.2202 -0.0014 1.3052
C 0.1137 -1.2273 3.2176
P 0.0562 0.9581 -1.1261
H -1.9833 2.1942 -0.7306
C -0.6053 -1.7210 0.9714
C 1.5845 1.6193 -1.8904
H -1.2250 -3.3469 -1.7078
H 1.0068 2.1415 0.8148
C -1.6022 -3.5325 -0.7039
H 1.8404 0.3200 2.1399
C -1.0673 2.4068 -1.2762
F 1.9874 -0.7628 0.4654
C -0.0413 -0.7216 1.8559
SMILES: CC#C[C@]1(C#N)S[C@H]([P@](C)CCl)[C@@H]1F

24
C9H10ClFNPS
H -1.2417 -1.0826 -0.9591
C -3.3548 -0.8742 0.9392
S 0.1699 0.8709 -1.3043
Cl -3.7487 -2.0403 -0.3599
H 4.8620 1.3228 2.0026
H 5.7171 0.5647 0.6560
H -4.2450 1.5288 -0.7620
C -0.9459 -0.2333 -0.3403
C 2.5977 0.2254 0.0019
C 1.3502 -0.3210 -0.4870
H -2.7089 1.9754 -1.4997
H -3.3815 0.3488 -1.7712
H 5.0775 2.2017 0.4868
H -2.8062 -1.4229 1.7015
C 4.8906 1.2212 0.9197
C 3.6329 0.6779 0.4222
H -4.2988 -0.5407 1.3641
F 0.2162 -1.8517 1.0721
N 1.7068 -2.3966 -2.0471
C -3.2631 1.1533 -1.0474
C 0.2358 -0.5873 0.5517
H 0.3496 0.1296 1.3643
P -2.3725 0.6086 0.4555
C 1.5608 -1.4784 -1.3595
SMILES: CC#C[C@]1(C#N)S[C@H]([P@@](C)CCl)[C@H]1F

29
C9H12N2O6
C -0.3889 1.1245 0.2030
H -0.6557 3.3171 0.3931
O 0.0599 -0.8216 -2.8092
H 0.7034 -3.4039 2.0564
C 0.0590 -1.2828 -0.4525
H 2.0924 1.1953 0.9714
C 0.7595 -2.3882 0.3193
H 0.6829 2.8187 -0.7667
H -0.4631 -2.1285 1.9234
N 0.1921 -2.7543 1.4844
C -1.0778 0.9184 1.5061
H -0.9858 1.2788 -1.9326
H 2.9379 -1.2728 -0.0772
H -0.9969 -1.2725 -0.1648
C -1.1960 1.6972 -0.9607
O 1.7736 -2.9088 -0.1282
H 1.0419 0.4617 -1.1854
O -0.9768 -0.1080 2.1442
H -1.6858 1.7528 1.8770
C 0.6697 0.1238 -0.2162
C 0.0582 -1.6473 -1.9304
C 1.8864 0.1555 0.7151
C -0.2267 2.5595 -0.2462
H 0.0158 -2.7223 -2.1597
O 3.0481 -0.3268 0.0794
N -2.6357 1.9476 -0.8005
H 1.6843 -0.3776 1.6480
O -3.0109 2.6477 0.1307
O -3.3649 1.4170 -1.6211
SMILES: NC(=O)[C@H](C=O)[C@H](CO)[C@@]1(C=O)C[C@@H]1[N+](=O)[O-]

21
C7H10N2O2
H 1.4915 -0.1115 -2.0617
N 0.9028 -1.3698 1.2413
C 0.8945 -1.7723 2.6286
C -0.2393 -1.2356 0.5464
H 1.8721 -2.1640 2.8942
N 1.3353 -0.7777 -1.3176
H 1.5347 -1.6958 -1.6918
H 1.7417 -1.0614 0.7778
O -1.3485 -1.4912 0.9874
H 0.6524 -0.9381 3.2875
H -0.5678 3.3449 -2.6903
H -0.7313 -1.3079 -1.5034
C -1.2418 1.4848 -0.0544
C -0.7382 2.6612 -1.8801
H -1.6377 1.1696 0.8941
O -0.2114 1.4136 -2.0344
C -1.3788 2.7610 -0.6927
H -1.8849 3.6309 -0.3145
C -0.0608 -0.7079 -0.8793
H 0.1428 -2.5440 2.7698
C -0.5273 0.7112 -0.9070
SMILES: CNC(=O)[C@H](N)c1ccco1